Computed bonds broken and formed (isolated molecules, 298.15 K, bond dissociation enthalpies in kcal/mol, ±0.5 kcal/mol):

CC(C)C(O)C=CC=O + S → CC(C)C(O)S + C=CC=O: ΔH 5.2 kcal/mol
  broken: C-C in CC(C)C(O)C=CC=O 99.2, S-H in S 90.9
  formed: C-S in CC(C)C(O)S 73.0, C-H in C=CC=O 111.9